## Calculated bonds broken and formed (gas phase, 298.15 K, bond dissociation enthalpies in kJ/mol, ±2 kJ/mol)

O=[N+]([O-])c1ccc(S)o1 + hydrogen chloride, Cl → O=[N+]([O-])c1ccc(Cl)o1 + hydrogen sulfide, S
Broken: C-S in O=[N+]([O-])c1ccc(S)o1 397.8, Cl-H in hydrogen chloride, Cl 431.1
Formed: C-Cl in O=[N+]([O-])c1ccc(Cl)o1 422.5, S-H in hydrogen sulfide, S 380.5
ΔH = 828.9 - 803.0 = 25.9 kJ/mol

2-mercaptofuran, Sc1ccco1 + ammonia, N → 2-aminofuran, Nc1ccco1 + hydrogen sulfide, S
Broken: C-S in 2-mercaptofuran, Sc1ccco1 396.5, N-H in ammonia, N 448.6
Formed: C-N in 2-aminofuran, Nc1ccco1 464.3, S-H in hydrogen sulfide, S 380.5
ΔH = 845.1 - 844.8 = 0.3 kJ/mol